## Reaction enthalpies from bond strengths, calculated (gas phase, 298.15 K, bond dissociation enthalpies in kcal/mol, ±0.6 kcal/mol)

C=CC=C(C=O)c1ccc(F)cc1 + hydrogen fluoride, F -> O=CF + C=CC=Cc1ccc(F)cc1: ΔH 0.8 kcal/mol
  broken: C-C in C=CC=C(C=O)c1ccc(F)cc1 90.8, F-H in hydrogen fluoride, F 136.3
  formed: C-F in O=CF 120.5, C-H in C=CC=Cc1ccc(F)cc1 105.8

C=CC=C(C=O)c1ccc(N)cc1 + chlorine, ClCl -> C=CC=C(C=O)c1ccc(N)c(Cl)c1 + hydrogen chloride, Cl: ΔH -30.4 kcal/mol
  broken: C-H in C=CC=C(C=O)c1ccc(N)cc1 113.2, Cl-Cl in chlorine, ClCl 57.8
  formed: C-Cl in C=CC=C(C=O)c1ccc(N)c(Cl)c1 98.4, H-Cl in hydrogen chloride, Cl 103.0

C=CC=C(C=O)c1ccncc1 + hydrogen sulfide, S -> C=CC=C(S)C=O + pyridine, c1ccncc1: ΔH 3.4 kcal/mol
  broken: C-C in C=CC=C(C=O)c1ccncc1 116.6, S-H in hydrogen sulfide, S 90.9
  formed: C-S in C=CC=C(S)C=O 92.2, C-H in pyridine, c1ccncc1 111.9

C=CC=C(CC)C(=O)c1ccco1 + chlorine, ClCl -> C=CC=C(CCl)C(=O)c1ccco1 + chloromethane, CCl: ΔH -18.4 kcal/mol
  broken: C-C in C=CC=C(CC)C(=O)c1ccco1 73.3, Cl-Cl in chlorine, ClCl 57.8
  formed: C-Cl in C=CC=C(CCl)C(=O)c1ccco1 65.9, C-Cl in chloromethane, CCl 83.6